Conformers (calculated, gas phase, atoms numbered as in the SMILES, hydrogens last, ±0.4 kJ/mol)

CSC/C=C\Cc1ccccc1:

conformer: shape | energy above the lowest (kJ/mol)
1: C1-S2-C3-C4 64°; S2-C3-C4-C5 -124°; C4-C5-C6-C7 78°; C5-C6-C7-C8 -128° | 0.0
2: C1-S2-C3-C4 66°; S2-C3-C4-C5 -108°; C4-C5-C6-C7 -118°; C5-C6-C7-C8 -127° | 0.2
3: C1-S2-C3-C4 -67°; S2-C3-C4-C5 117°; C4-C5-C6-C7 -125°; C5-C6-C7-C8 105° | 0.8
4: C1-S2-C3-C4 -65°; S2-C3-C4-C5 119°; C4-C5-C6-C7 -132°; C5-C6-C7-C8 -86° | 0.9
5: C1-S2-C3-C4 64°; S2-C3-C4-C5 -120°; C4-C5-C6-C7 136°; C5-C6-C7-C8 -75° | 1.2

CSC/C=C/F:

1: C1-S2-C3-C4 67°; S2-C3-C4-C5 -115° | 0.0
2: C1-S2-C3-C4 -170°; S2-C3-C4-C5 -112° | 5.6
3: C1-S2-C3-C4 -72°; S2-C3-C4-C5 -12° | 6.3
4: C1-S2-C3-C4 70°; S2-C3-C4-C5 114° | 6.4
5: C1-S2-C3-C4 180°; S2-C3-C4-C5 0° | 10.3

CSC/C=C\F:

1: C1-S2-C3-C4 -66°; S2-C3-C4-C5 110° | 0.0
2: C1-S2-C3-C4 173°; S2-C3-C4-C5 114° | 7.0
3: C1-S2-C3-C4 70°; S2-C3-C4-C5 115° | 7.6

CSC/C=C\N:

1: C1-S2-C3-C4 54°; S2-C3-C4-C5 62°; C4-C5-N6-H14 -162° | 0.0
2: C1-S2-C3-C4 -175°; S2-C3-C4-C5 72°; C4-C5-N6-H14 -162° | 1.8
3: C1-S2-C3-C4 -62°; S2-C3-C4-C5 106°; C4-C5-N6-H14 22° | 3.5
4: C1-S2-C3-C4 -62°; S2-C3-C4-C5 109°; C4-C5-N6-H14 -24° | 4.5
5: C1-S2-C3-C4 -49°; S2-C3-C4-C5 -48°; C4-C5-N6-H14 -153° | 5.3

CSC/C=C\P(C)C:

1: C1-S2-C3-C4 67°; S2-C3-C4-C5 -111°; C4-C5-P6-C7 -131° | 0.0
2: C1-S2-C3-C4 177°; S2-C3-C4-C5 94°; C4-C5-P6-C7 -106° | 7.2
3: C1-S2-C3-C4 61°; S2-C3-C4-C5 92°; C4-C5-P6-C7 156° | 8.4

CSC/C=C/[N+](=O)[O-]:

1: C1-S2-C3-C4 -68°; S2-C3-C4-C5 113°; C4-C5-N6-O7 -178° | 0.0
2: C1-S2-C3-C4 -73°; S2-C3-C4-C5 -9°; C4-C5-N6-O7 1° | 4.3
3: C1-S2-C3-C4 71°; S2-C3-C4-C5 113°; C4-C5-N6-O7 -180° | 5.8
4: C1-S2-C3-C4 170°; S2-C3-C4-C5 114°; C4-C5-N6-O7 -180° | 7.5
5: C1-S2-C3-C4 -180°; S2-C3-C4-C5 0°; C4-C5-N6-O7 180° | 8.7